Computed conformers of OB(O)[C@H](O)S (gas phase, atoms numbered as in the SMILES, hydrogens last, machine-learned potential, ±0.004 eV)

{"conformer": "1", "shape": "H7-O1-B2-O3 0°; O1-B2-O3-H8 175°; O1-B2-C4-O5 -164°; B2-C4-O5-H10 -165°; B2-C4-S6-H11 49°; hydrogen bond O3-H···O5 2.16 Å", "delta_e_ev": 0.000}
{"conformer": "2", "shape": "H7-O1-B2-O3 0°; O1-B2-O3-H8 179°; O1-B2-C4-O5 -171°; B2-C4-O5-H10 -163°; B2-C4-S6-H11 -158°; hydrogen bond O3-H···O5 2.12 Å", "delta_e_ev": 0.068}
{"conformer": "3", "shape": "H7-O1-B2-O3 175°; O1-B2-O3-H8 -178°; O1-B2-C4-O5 171°; B2-C4-O5-H10 -179°; B2-C4-S6-H11 -151°; hydrogen bond O3-H···O5 2.15 Å", "delta_e_ev": 0.098}